Tautomers (calculated, gas phase, 298.15 K, ±0.018 eV)

| tautomer A | tautomer B | ΔH (A to B) (eV) | ΔG (A to B) (eV) |
| --- | --- | --- | --- |
| NC(O)=C1C=CCCC1 | NC(=O)C1C=CCCC1 | -0.796 | -0.792 |
| N=C(O)C1C=CCCC1 | NC(=O)C1C=CCCC1 | -0.480 | -0.496 |